# Interaction energies of CN(C)CCl and benzonitrile (N#Cc1ccccc1), Cl···H, calculated (isolated molecules, molecules kept rigid in the shapes that they have in contact, zero with the same shapes far apart, machine-learned potential, ±0.1 kcal/mol)

distance (Å): energy (kcal/mol)
2.34: -3.1
2.54: -5.1
2.74: -5.6
2.94: -5.3
3.14: -4.7
3.44: -3.7
3.74: -2.9
4.24: -1.8
4.74: -1.2
5.74: -0.5
6.74: -0.3
8.74: -0.1